Computed reaction thermochemistry (gas phase, 298.15 K, from a machine-learned potential, ±2 kJ/mol)

reaction	type	heat of reaction (kJ/mol)	Gibbs energy of reaction (kJ/mol)	log10 K
CP(C)C1COO1 + chlorine (ClCl) → CP(CCl)C1COO1 + hydrogen chloride (Cl)	chlorination of a saturated carbon	-106	-102	17.9
CP(C)C1COO1 + chlorine (ClCl) → CP(C)C1OOC1Cl + hydrogen chloride (Cl)	chlorination of a saturated carbon	-136	-133	23.2
CS(=O)C1COO1 + chlorine (ClCl) → O=S(CCl)C1COO1 + hydrogen chloride (Cl)	chlorination of a saturated carbon	-100	-98	17.2
CS(=O)C1COO1 + chlorine (ClCl) → CS(=O)C1(Cl)COO1 + hydrogen chloride (Cl)	chlorination of a saturated carbon	-130	-126	22.2
FC(F)(F)C1COO1 + methane (C) → CC1COO1 + fluoroform (FC(F)F)	exchange of groups with methane	10	3	-0.6
FC(F)(F)C1COO1 + chlorine (ClCl) → FC(F)(F)C1(Cl)COO1 + hydrogen chloride (Cl)	chlorination of a saturated carbon	-117	-115	20.2
FC(F)(F)C1COO1 + chlorine (ClCl) → FC(F)(F)C1OOC1Cl + hydrogen chloride (Cl)	chlorination of a saturated carbon	-126	-124	21.6